Snake of single atoms of H, Na and O, Na4H4O4, calculated

Start (Å):
O (-0.04, -0.04, -0.02); H (0.94, 1.55, -0.03); Na (2.44, 2.50, -0.01); O (3.85, 1.34, 0.05); H (4.80, -0.33, -0.01); Na (5.87, -1.89, 0.04); O (7.51, -2.43, -0.02); H (8.83, -1.20, -0.08); Na (9.74, 0.45, 0.04); O (10.92, 1.99, -0.00); H (12.61, 2.32, 0.12); Na (13.66, 0.92, 0.00)

Relaxed: Na4H4O4
Energy released: 2619 kJ/mol, ±2%

* * *

Wheel of single atoms of F and Li, Li21F5

Start (Å):
Li 4.60 1.75 -0.01
Li 3.83 3.11 0.07
Li 2.58 4.43 -0.01
Li 0.77 4.80 0.08
Li -0.89 4.80 0.02
Li -2.56 4.38 0.05
Li -3.78 3.28 -0.09
Li -4.59 1.70 0.10
Li -4.93 -0.13 0.05
Li -4.63 -1.59 0.00
Li -3.89 -3.22 0.14
Li -2.42 -4.43 0.03
Li -0.86 -4.84 0.02
Li 0.78 -4.83 0.02
Li 2.66 -4.54 -0.03
Li 3.76 -3.12 0.01
Li 4.66 -1.64 -0.05
F -3.45 0.07 0.01
F -1.69 0.02 -0.05
F -0.05 -0.05 0.04
F 1.58 -0.11 0.10
F 3.40 -0.12 -0.05
Li 0.01 -3.39 0.01
Li 0.03 -1.73 -0.05
Li 0.01 1.81 0.01
Li 0.07 3.43 0.09

Relaxed: Li21F5
Energy released: 58.9 eV, ±2%

Heated to 2200 K, 1.5 ps at each temperature: Li10F2, Li4F2, Li2F, Li2 and 3 Li